**Computed bond lengths and angles (isolated molecules, atoms numbered as in the SMILES, hydrogens last)**

C[C@]1([Si](C)(C)C)CCC[C@@H]2NC[C@H]21

| bond | length (Å) |
| --- | --- |
| C1-C2 | 1.537 |
| C2-Si3 | 1.908 |
| Si3-C4 | 1.874 |
| Si3-C5 | 1.874 |
| Si3-C6 | 1.876 |
| C2-C7 | 1.557 |
| C7-C8 | 1.540 |
| C8-C9 | 1.542 |
| C9-C10 | 1.505 |
| C10-N11 | 1.486 |
| N11-C12 | 1.499 |
| C12-C13 | 1.542 |
| C13-C2 | 1.518 |
| C13-C10 | 1.519 |

| angle | value (degrees) |
| --- | --- |
| C1-C2-Si3 | 106.2 |
| C1-C2-C7 | 107.6 |
| C1-C2-C13 | 109.6 |
| Si3-C2-C7 | 113.4 |
| Si3-C2-C13 | 117.2 |
| C7-C2-C13 | 102.4 |
| C2-Si3-C4 | 108.2 |
| C2-Si3-C5 | 108.9 |
| C2-Si3-C6 | 117.1 |
| C4-Si3-C5 | 108.8 |
| C4-Si3-C6 | 106.9 |
| C5-Si3-C6 | 106.7 |
| C2-C7-C8 | 116.8 |
| C7-C8-C9 | 113.9 |

C[C@]1([Si](C)(C)C)CCC[C@@H]2NC[C@@H]21

| bond | length (Å) |
| --- | --- |
| C1-C2 | 1.535 |
| C2-Si3 | 1.908 |
| Si3-C4 | 1.871 |
| Si3-C5 | 1.876 |
| Si3-C6 | 1.874 |
| C2-C7 | 1.537 |
| C7-C8 | 1.525 |
| C8-C9 | 1.525 |
| C9-C10 | 1.526 |
| C10-N11 | 1.502 |
| N11-C12 | 1.499 |
| C12-C13 | 1.545 |
| C13-C2 | 1.530 |
| C13-C10 | 1.548 |

| angle | value (degrees) |
| --- | --- |
| C1-C2-Si3 | 108.0 |
| C1-C2-C7 | 108.6 |
| C1-C2-C13 | 109.1 |
| Si3-C2-C7 | 111.8 |
| Si3-C2-C13 | 108.9 |
| C7-C2-C13 | 110.4 |
| C2-Si3-C4 | 110.2 |
| C2-Si3-C5 | 113.3 |
| C2-Si3-C6 | 108.9 |
| C4-Si3-C5 | 109.2 |
| C4-Si3-C6 | 108.9 |
| C5-Si3-C6 | 106.2 |
| C2-C7-C8 | 113.2 |
| C7-C8-C9 | 109.9 |